## Computed conformers of CP(C)C[C@@H]1OCC[C@@H]1F (gas phase, atoms numbered as in the SMILES, hydrogens last, ±0.4 kJ/mol)

conformer	shape	energy above the lowest (kJ/mol)
1	C1-P2-C4-C5 -89°; P2-C4-C5-O6 -169°	0.00
2	C1-P2-C4-C5 82°; P2-C4-C5-O6 -171°	0.42
3	C1-P2-C4-C5 -68°; P2-C4-C5-O6 -58°	5.66
4	C1-P2-C4-C5 58°; P2-C4-C5-O6 -161°	7.73
5	C1-P2-C4-C5 35°; P2-C4-C5-O6 -170°	8.22